**Reaction thermochemistry (calculated, gas phase, 298.15 K, ±0.6 kcal/mol)**

{"reaction": "CCOc1sncc1[N+](=O)[O-] + O (water) ⇌ CCOc1ccns1 + O[N+](=O)[O-] (nitric acid)", "heat_of_reaction_kcal_per_mol": 25.4}
{"reaction": "CCOc1cc(Cl)ns1 + Cl (hydrogen chloride) ⇌ CCOc1ccns1 + ClCl (chlorine)", "heat_of_reaction_kcal_per_mol": 29.7}
{"reaction": "CC (ethane) + COc1ccoc1 ⇌ CCOc1ccoc1 + C (methane)", "heat_of_reaction_kcal_per_mol": -6.0}
{"reaction": "CCOc1ccoc1Cl + Cl (hydrogen chloride) ⇌ CCOc1ccoc1 + ClCl (chlorine)", "heat_of_reaction_kcal_per_mol": 24.4}
{"reaction": "CCOc1cc([N+](=O)[O-])sn1 + O (water) ⇌ CCOc1ccsn1 + O[N+](=O)[O-] (nitric acid)", "heat_of_reaction_kcal_per_mol": 23.5}
{"reaction": "CC(Cl)Oc1ccsn1 + Cl (hydrogen chloride) ⇌ CCOc1ccsn1 + ClCl (chlorine)", "heat_of_reaction_kcal_per_mol": 31.2}